Calculated bonds broken and formed (isolated molecules, 298.15 K, bond dissociation enthalpies in kcal/mol, ±0.5 kcal/mol)

O=[N+]([O-])N1CCC(Cl)CC1 + ammonia, N → NN1CCC(Cl)CC1 + O=[NH+][O-]: ΔH 21.3 kcal/mol
  broken: N-N in O=[N+]([O-])N1CCC(Cl)CC1 48.8, N-H in ammonia, N 107.2
  formed: N-N in NN1CCC(Cl)CC1 64.3, N-H in O=[NH+][O-] 70.4

CCCOC(=O)C[N+](=O)[O-] + water, O → O=[N+]([O-])CO + CCCOC=O: ΔH 11.8 kcal/mol
  broken: C-C in CCCOC(=O)C[N+](=O)[O-] 88.5, O-H in water, O 118.6
  formed: C-O in O=[N+]([O-])CO 96.5, C-H in CCCOC=O 98.8